Isomers, computed (gas phase, 298.15 K)

**C5H9NOS (±0.008 eV)**

isomer: ΔH relative to the lowest isomer listed (eV)
CC(=O)N/C=C\CS: 0.000
CC(=O)N/C=C/CS: 0.014

**C14H29N3 (±0.012 eV)**

CN[C@]1(C(C)(C)C)CNC[C@H]2CCCNC[C@@H]21: 0.000
CN[C@]1(C(C)(C)C)CNC[C@@H]2CCCNC[C@@H]21: 0.054
CN[C@]1(C(C)(C)C)CNC[C@@H]2CCCNC[C@H]21: 0.070
CN[C@]1(C(C)(C)C)CNC[C@H]2CCCNC[C@H]21: 0.086

**C19H31ClN2OS (±0.015 eV)**

CN(C)[C@]12SCC[C@]1(NC(=O)[C@H]1CC[C@H]3CCCC[C@H]31)CC[C@H]2Cl: 0.000
CN(C)[C@]12SCC[C@]1(NC(=O)[C@@H]1CC[C@H]3CCCC[C@@H]31)CC[C@@H]2Cl: 0.130
CN(C)[C@]12SCC[C@]1(NC(=O)[C@H]1CC[C@H]3CCCC[C@@H]31)CC[C@@H]2Cl: 0.173
CN(C)[C@]12SCC[C@]1(NC(=O)[C@H]1CC[C@H]3CCCC[C@H]31)CC[C@@H]2Cl: 0.179

**C8H16N2O3 (±0.02 eV)**

COC(=O)[C@]1(CN)C[C@H](OC)CN1: 0.000
COC(=O)[C@H](N)[C@@H]1CNCCCO1: 0.089
CO[C@H]1CC[C@H](C(N)=O)[C@@H](NO)C1: 0.604
CC(=O)N[C@]1(N(O)C(C)(C)C)CO1: 1.524
CO[C@H]1C[C@H](/C=N/O)[C@H](OC)CN1: 2.058
O/N=C\[C@H]1CCOCC[C@H](NO)C1: 3.223

**C4H7BO4 (±0.008 eV)**

O=C[C@H](O)/C=C\B(O)O: 0.000
O=C[C@H](O)/C=C/B(O)O: 0.008

**C9H14O (±0.009 eV)**

C=CCC[C@H](C=C)[C@H]1CO1: 0.000
C=CCC[C@H](C=C)[C@@H]1CO1: 0.009